Electron affinities of radicals (calculated, isolated molecules, 298.15 K, ±3 kJ/mol)

{"radical": "[CH2]C(=O)C1CCCC(C(N)=O)O1", "anion": "[CH2-]C(=O)C1CCCC(C(N)=O)O1", "electron_affinity_kj_per_mol": 213.5}
{"radical": "CC(=O)C1CCCC(C([NH])=O)O1", "anion": "CC(=O)C1CCCC(C([NH-])=O)O1", "electron_affinity_kj_per_mol": 322.2}
{"radical": "[NH]C(=O)c1ccccc1CN", "anion": "[NH-]C(=O)c1ccccc1CN", "electron_affinity_kj_per_mol": 311.5}
{"radical": "COCC([O])C(O)c1ccc(C(F)(F)F)cc1", "anion": "COCC([O-])C(O)c1ccc(C(F)(F)F)cc1", "electron_affinity_kj_per_mol": 298.1}
{"radical": "COCC(O)C([O])c1ccc(C(F)(F)F)cc1", "anion": "COCC(O)C([O-])c1ccc(C(F)(F)F)cc1", "electron_affinity_kj_per_mol": 301.3}
{"radical": "[CH2]C(=O)Nc1nc2ccc(C=O)cc2[nH]1", "anion": "[CH2-]C(=O)Nc1nc2ccc(C=O)cc2[nH]1", "electron_affinity_kj_per_mol": 271.0}
{"radical": "CC(=O)[N]c1nc2ccc(C=O)cc2[nH]1", "anion": "CC(=O)[N-]c1nc2ccc(C=O)cc2[nH]1", "electron_affinity_kj_per_mol": 346.5}
{"radical": "CC(=O)NC1=Nc2ccc(C=O)cc2[N]1", "anion": "CC(=O)Nc1nc2ccc(C=O)cc2[n-]1", "electron_affinity_kj_per_mol": 353.5}
{"radical": "CC(C)c1ccc2c(C([O])=O)c[nH]c2c1", "anion": "CC(C)c1ccc2c(C(=O)[O-])c[nH]c2c1", "electron_affinity_kj_per_mol": 331.6}
{"radical": "CC(C)c1ccc2c(c1)[N]C=C2C(=O)O", "anion": "CC(C)c1ccc2c(C(=O)O)c[n-]c2c1", "electron_affinity_kj_per_mol": 296.8}
{"radical": "[NH]Cc1cccc(CCF)c1", "anion": "[NH-]Cc1cccc(CCF)c1", "electron_affinity_kj_per_mol": 107.8}